## Heats of reaction, calculated (gas phase, 298.15 K, ±1.8 to 5 kJ/mol)

reaction                                                                                                                            type                                                 reaction enthalpy (kJ/mol)
COCC(O)(O)CC(N)=O + methane (C) ⇌ CCC(N)=O + COCC(O)O                                                                               exchange of groups with methane                      44.7
COCC(O)(O)CC(N)=O + methane (C) ⇌ acetamide (CC(N)=O) + COCC(C)(O)O                                                                 exchange of groups with methane                      18.6
COCC(O)(O)CC(N)=O + chlorine (ClCl) ⇌ COCC(O)(O)C(Cl)C(N)=O + hydrogen chloride (Cl)                                                chlorination of a saturated carbon                   -112.5
COCC(O)(O)CC(N)=O ⇌ COCC(O)=CC(N)=O + water (O)                                                                                     loss of water                                        31.5
COOCCCO + methane (C) ⇌ ethanol (CCO) + CCOOC                                                                                       exchange of groups with methane                      15.1
COOCCCO + chlorine (ClCl) ⇌ OCCCOOCCl + hydrogen chloride (Cl)                                                                      chlorination of a saturated carbon                   -133.9
COOCCCO + hydrogen ([H][H]) ⇌ methanol (CO) + OCCCO                                                                                 reduction of the peroxide with hydrogen              -283.0
COOCCCO ⇌ C=CCOOC + water (O)                                                                                                       loss of water                                        43.5
CCc1nc2ccc(C)cc2[nH]1 + chlorine (ClCl) ⇌ CCc1nc2ccc(CCl)cc2[nH]1 + hydrogen chloride (Cl)                                          chlorination of a saturated carbon                   -116.6
CCc1nc2ccc(C)cc2[nH]1 + methane (C) ⇌ ethane (CC) + Cc1ccc2nc(C)[nH]c2c1                                                            exchange of groups with methane                      9.0
CCc1nc2ccc(C)cc2[nH]1 + chlorine (ClCl) ⇌ Cc1ccc2nc(CCCl)[nH]c2c1 + hydrogen chloride (Cl)                                          chlorination of a saturated carbon                   -124.0
CCc1nc2ccc(C)cc2[nH]1 + chlorine (ClCl) ⇌ CCc1nc2c(Cl)cc(C)cc2[nH]1 + hydrogen chloride (Cl)                                        chlorination of the aromatic ring                    -120.4
C#CCSCCc1ccccc1 + hydrogen peroxide (OO) ⇌ C#CCS(=O)CCc1ccccc1 + water (O)                                                          oxidation of the sulfur atom with hydrogen peroxide  -217.2
C#CCSCCc1ccccc1 + nitric acid (O[N+](=O)[O-]) ⇌ C#CCSCCc1ccc([N+](=O)[O-])cc1 + water (O)                                           nitration of the aromatic ring with nitric acid      -128.3
C#CCSCCc1ccccc1 + methane (C) ⇌ C#CCSCC + toluene (Cc1ccccc1)                                                                       exchange of groups with methane                      16.2
C#CCSCCc1ccccc1 + chlorine (ClCl) ⇌ C#CCSCCc1cccc(Cl)c1 + hydrogen chloride (Cl)                                                    chlorination of the aromatic ring                    -121.7
CCC1CC(S(=O)(=O)Nc2cccs2)C(CSc2ccccc2)S1 + chlorine (ClCl) ⇌ CCC1CC(S(=O)(=O)Nc2cccs2)C(Cl)(CSc2ccccc2)S1 + hydrogen chloride (Cl)  chlorination of a saturated carbon                   -103.9
CCC1CC(S(=O)(=O)Nc2cccs2)C(CSc2ccccc2)S1 + methane (C) ⇌ CCC1CC(S(=O)(=O)Nc2cccs2)C(C)S1 + methylthiobenzene (CSc1ccccc1)           exchange of groups with methane                      39.1
CCC1CC(S(=O)(=O)Nc2cccs2)C(CSc2ccccc2)S1 + hydrogen peroxide (OO) ⇌ CCC1CC(S(=O)(=O)Nc2cccs2)C(CS(=O)c2ccccc2)S1 + water (O)        oxidation of the sulfur atom with hydrogen peroxide  -211.1
CCC1CC(S(=O)(=O)Nc2cccs2)C(CSc2ccccc2)S1 + methane (C) ⇌ ethane (CC) + CC1CC(S(=O)(=O)Nc2cccs2)C(CSc2ccccc2)S1                      exchange of groups with methane                      25.8
OCCSc1nnns1 ⇌ O=CCSc1nnns1 + hydrogen ([H][H])                                                                                      loss of hydrogen from the alcohol                    84.5
OCCSc1nnns1 + methane (C) ⇌ ethanol (CCO) + CSc1nnns1                                                                               exchange of groups with methane                      16.4
OCCSc1nnns1 ⇌ C=CSc1nnns1 + water (O)                                                                                               loss of water                                        46.2
OCCSc1nnns1 + chlorine (ClCl) ⇌ OC(Cl)CSc1nnns1 + hydrogen chloride (Cl)                                                            chlorination of a saturated carbon                   -137.6
CS(=O)(=O)c1cccc(Br)n1 + nitric acid (O[N+](=O)[O-]) ⇌ CS(=O)(=O)c1cc([N+](=O)[O-])cc(Br)n1 + water (O)                             nitration of the aromatic ring with nitric acid      -102.3
CS(=O)(=O)c1cccc(Br)n1 + nitric acid (O[N+](=O)[O-]) ⇌ CS(=O)(=O)c1nc(Br)ccc1[N+](=O)[O-] + water (O)                               nitration of the aromatic ring with nitric acid      -73.2
CS(=O)(=O)c1cccc(Br)n1 + chlorine (ClCl) ⇌ O=S(=O)(CCl)c1cccc(Br)n1 + hydrogen chloride (Cl)                                        chlorination of a saturated carbon                   -96.5
CS(=O)(=O)c1cccc(Br)n1 + chlorine (ClCl) ⇌ CS(=O)(=O)c1nc(Br)ccc1Cl + hydrogen chloride (Cl)                                        chlorination of the aromatic ring                    -98.8
C=CNC(C=C)C(F)(F)F + hydrogen chloride (Cl) ⇌ C=CNC(CCCl)C(F)(F)F                                                                   addition of hydrogen chloride to the C=C bond        -69.4
C=CNC(C=C)C(F)(F)F + chlorine (ClCl) ⇌ C=CNC(Cl)(C=C)C(F)(F)F + hydrogen chloride (Cl)                                              chlorination of a saturated carbon                   -119.0
C=CNC(C=C)C(F)(F)F + methane (C) ⇌ ethylene (C=C) + C=CNC(C)C(F)(F)F                                                                exchange of groups with methane                      13.0
C=CNC(C=C)C(F)(F)F + bromine (BrBr) ⇌ C=CNC(C(Br)CBr)C(F)(F)F                                                                       addition of bromine to the C=C bond                  -117.3
CC(=O)OC1CCC=CC1CCO + bromine (BrBr) ⇌ CC(=O)OC1CCC(Br)C(Br)C1CCO                                                                   addition of bromine to the C=C bond                  -120.5
CC(=O)OC1CCC=CC1CCO + chlorine (ClCl) ⇌ CC(=O)OC1CCC=CC1(Cl)CCO + hydrogen chloride (Cl)                                            chlorination of a saturated carbon                   -122.1
CC(=O)OC1CCC=CC1CCO ⇌ CC(=O)OC1CCC=CC1CC=O + hydrogen ([H][H])                                                                      loss of hydrogen from the alcohol                    73.1
CC(=O)OC1CCC=CC1CCO + water (O) ⇌ CC(=O)OC1CCC(O)CC1CCO                                                                             addition of water to the C=C bond                    -37.7
CC(=O)OC(NC(=O)c1ccccc1)C(N)=O + chlorine (ClCl) ⇌ CC(=O)OC(Cl)(NC(=O)c1ccccc1)C(N)=O + hydrogen chloride (Cl)                      chlorination of a saturated carbon                   -87.7
CC(=O)OC(NC(=O)c1ccccc1)C(N)=O + water (O) ⇌ CC(=O)OC(NC(=O)c1ccccc1)C(=O)O + ammonia (N)                                           hydrolysis of the C(=O)-N bond                       21.0
CC(=O)OC(NC(=O)c1ccccc1)C(N)=O + methane (C) ⇌ ethane (CC) + NC(=O)C(NC(=O)c1ccccc1)OC=O                                            exchange of groups with methane                      45.5
CC(=O)OC(NC(=O)c1ccccc1)C(N)=O + chlorine (ClCl) ⇌ CC(=O)OC(NC(=O)c1ccccc1Cl)C(N)=O + hydrogen chloride (Cl)                        chlorination of the aromatic ring                    -109.9
CS(=O)CC=N + methane (C) ⇌ CC=N + dimethyl sulfoxide (CS(C)=O)                                                                      exchange of groups with methane                      11.2
CS(=O)CC=N + methane (C) ⇌ C=N + CCS(C)=O                                                                                           exchange of groups with methane                      30.7
CS(=O)CC=N + chlorine (ClCl) ⇌ N=CCS(=O)CCl + hydrogen chloride (Cl)                                                                chlorination of a saturated carbon                   -100.8
CS(=O)CC=N + hydrogen ([H][H]) ⇌ CS(=O)CCN                                                                                          hydrogenation of the C=N bond                        -99.3